Calculated bond dissociation enthalpies of OCc1ccc(-c2ccccc2)s1 (gas phase, 298.15 K, machine-learned potential, ±2 kJ/mol)

bond  radicals formed                 bond dissociation enthalpy (kJ/mol)
C-O   [OH] + [CH2]c1ccc(-c2ccccc2)s1  322.4
C-H   O[CH]c1ccc(-c2ccccc2)s1 + [H]   340.5
C-C   [CH2]O + [c]1ccc(-c2ccccc2)s1   436.2
O-H   [O]Cc1ccc(-c2ccccc2)s1 + [H]    445.2
C-H   OCc1ccc(-c2[c]cccc2)s1 + [H]    471.1
C-H   OCc1ccc(-c2c[c]ccc2)s1 + [H]    471.4
C-H   OCc1ccc(-c2cc[c]cc2)s1 + [H]    473.2
C-H   OCc1c[c]c(-c2ccccc2)s1 + [H]    481.6
C-H   OCc1[c]cc(-c2ccccc2)s1 + [H]    482.5
C-C   OCc1cc[c]s1 + [c]1ccccc1        515.4